# Geometry, calculated (gas phase, Å, at the energy minimum)

26
C10H14O2
C -0.19 2.70 -1.80
C 1.51 0.95 -1.61
H -1.05 0.04 -0.88
H -1.48 -1.73 2.33
O 2.43 1.02 -2.38
C -0.21 -1.16 0.68
H -1.46 -2.33 -0.66
H 1.54 2.85 -0.62
C -1.02 3.16 -2.53
C -0.52 -2.43 -0.11
H -1.75 3.58 -3.19
C 1.10 -1.36 1.44
H 1.03 -2.24 2.07
C 0.16 1.39 0.29
H -0.74 1.88 0.64
C -1.34 -0.88 1.66
H -2.29 -0.71 1.13
H -1.14 -0.01 2.28
C 0.80 2.11 -0.90
H 1.94 -1.50 0.75
O 0.96 -0.21 -1.23
H 0.88 1.32 1.10
H -0.62 -3.28 0.56
C -0.13 0.01 -0.29
H 0.27 -2.65 -0.83
H 1.33 -0.51 2.09
SMILES: C#C[C@H]1C[C@H](C(C)(C)C)OC1=O

19
C8H8O3
C 0.66 0.08 0.53
H -1.58 -0.56 -1.09
C 0.16 1.41 -0.02
O -0.53 1.20 -1.16
C 0.52 -0.86 -0.65
C 0.03 0.42 3.00
H 0.97 0.05 3.41
C -0.43 -0.62 -4.07
C -0.24 -0.30 1.71
H -0.36 -0.79 -5.12
H 0.15 1.48 2.82
C -0.52 -0.42 -2.89
C -0.62 -0.21 -1.45
H 0.27 -1.87 -0.37
H -0.77 0.23 3.71
O 0.31 2.50 0.45
O -1.12 -1.11 1.57
H 1.43 -0.86 -1.25
H 1.68 0.22 0.89
SMILES: C#C[C@H]1C[C@H](C(C)=O)C(=O)O1

19
C8H8O3
C 0.14 -1.05 1.19
C 1.25 -1.83 0.56
O 1.32 0.95 0.39
C -1.29 -0.88 -2.21
O 1.59 1.89 -1.63
H -1.12 2.15 1.11
H -1.55 -1.75 -2.75
C 0.24 0.48 1.20
O -0.82 -1.55 1.73
H 1.06 -2.89 0.70
C -1.01 1.17 0.65
H 0.46 0.78 2.23
C -1.01 0.13 -1.61
C -0.66 1.31 -0.83
H -1.08 2.21 -1.29
H 1.31 -1.59 -0.50
H -1.90 0.57 0.84
H 2.21 -1.54 1.00
C 0.87 1.45 -0.79
SMILES: C#C[C@H]1C[C@@H](C(C)=O)OC1=O

23
C9H12O2
H -0.51 -1.07 -0.62
H -2.27 1.35 -1.13
H -2.67 -1.37 -4.31
H 1.72 0.99 1.60
C -2.33 -0.79 -3.50
H -0.09 0.18 3.10
H -1.84 -0.48 0.38
H 1.29 -0.91 3.15
C -0.02 0.76 0.43
O -0.33 1.46 -1.81
C 1.97 -0.82 0.50
C -1.48 0.66 -1.43
H 1.42 -1.71 0.21
C 0.50 -0.52 2.52
H -0.57 1.48 1.04
C -1.93 -0.12 -2.58
H 2.81 -1.14 1.12
C -1.01 -0.18 -0.24
H 2.37 -0.35 -0.40
H -0.14 -1.36 2.23
C 1.09 0.15 1.28
O 1.51 2.22 -0.80
C 0.51 1.57 -0.75
SMILES: C#C[C@H]1C[C@@H](C(C)C)C(=O)O1

23
C9H12O2
C 1.39 1.78 1.69
H 1.99 0.97 2.09
C -0.71 2.38 0.45
H 1.14 0.77 -0.83
C 0.97 -1.99 -0.17
H 1.12 2.46 2.50
C -0.99 -2.81 -1.47
H -2.47 -4.50 -1.78
O 1.49 -3.02 0.12
C 0.13 1.24 1.01
H -0.95 3.10 1.23
H -1.66 2.02 0.03
H -1.08 0.20 -1.62
H -0.17 2.91 -0.34
C -0.68 -0.40 -0.80
H 2.00 2.34 0.97
C 0.49 0.27 -0.10
H -0.45 0.68 1.74
H -1.48 -0.60 -0.09
H 0.52 -1.55 -2.18
C -1.78 -3.71 -1.64
O 1.25 -0.82 0.46
C -0.06 -1.71 -1.26
SMILES: C#C[C@H]1C[C@@H](C(C)C)OC1=O

17
C7H5F3O2
H -0.57 -4.29 -1.52
H -1.16 -0.13 -1.14
H 0.27 -1.20 1.31
C -0.24 -0.38 0.81
O 1.43 0.86 -0.31
C -0.19 2.16 0.87
C 0.62 0.87 0.86
H 1.28 0.91 1.73
F 0.58 3.23 0.83
C -0.33 -0.67 -0.69
H -1.21 -0.24 1.28
C -0.43 -2.08 -1.03
O 1.47 -0.18 -2.29
C -0.51 -3.26 -1.28
C 0.94 -0.02 -1.24
F -1.03 2.21 -0.17
F -0.92 2.22 1.99
SMILES: C#C[C@H]1C[C@H](C(F)(F)F)OC1=O